## Heats of reaction, calculated (isolated molecules, 298.15 K, machine-learned potential, ±2 kJ/mol)

reaction: type; ΔH (kJ/mol); ΔG (kJ/mol)
N#CC1=CCCC1 + methane (C) -> hydrogen cyanide (C#N) + CC1=CCCC1: exchange of groups with methane; 40; 39
N#CC1=CCCC1 + water (O) -> N#CC1(O)CCCC1: addition of water to the C=C bond; -23; 23
N#CC1=CCCC1 + water (O) -> N#CC1CCCC1O: addition of water to the C=C bond; -31; 15
N#CC1=CCCC1 + water (O) -> NC(=O)C1=CCCC1: addition of water to the C≡N bond; -70; -23
N#CC1C=CCC1 + methane (C) -> hydrogen cyanide (C#N) + CC1C=CCC1: exchange of groups with methane; 38; 36
N#CC1C=CCC1 + water (O) -> NC(=O)C1C=CCC1: addition of water to the C≡N bond; -74; -27
N#CC1C=CCC1 + chlorine (ClCl) -> N#CC1(Cl)C=CCC1 + hydrogen chloride (Cl): chlorination of a saturated carbon; -112; -110
N#CC1C=CCC1 + bromine (BrBr) -> N#CC1CCC(Br)C1Br: addition of bromine to the C=C bond; -113; -65
N#CCC1=CCCC1 + hydrogen bromide (Br) -> N#CCC1(Br)CCCC1: addition of hydrogen bromide to the C=C bond; -66; -19
N#CCC1=CCCC1 + bromine (BrBr) -> N#CCC1(Br)CCCC1Br: addition of bromine to the C=C bond; -114; -64
N#CCC1=CCCC1 + chlorine (ClCl) -> N#CCC1=CCCC1Cl + hydrogen chloride (Cl): chlorination of a saturated carbon; -132; -129
N#CCC1=CCCC1 + water (O) -> NC(=O)CC1=CCCC1: addition of water to the C≡N bond; -74; -28